Calculated geometry (gas phase, Å, at the energy minimum)

**CC(=O)[C@H]1C[C@H]1/C=C\C(=O)O, C8H10O3**

21
C8H10O3
H -0.836 0.615 -1.454
C 0.155 0.757 0.469
H -4.260 -0.032 2.424
O 1.211 -0.172 -2.274
O -2.029 0.280 2.409
C 1.516 0.168 0.050
H 3.275 -1.868 -0.736
C 2.253 -1.967 -1.104
C -1.018 0.559 -0.387
H 1.161 2.040 -1.017
H 1.758 2.272 0.704
H -0.025 0.730 1.531
C -2.278 0.334 0.014
C -2.714 0.222 1.415
H 2.252 -2.459 -2.071
H 2.100 -0.209 0.877
C 1.264 1.641 -0.018
O -4.050 0.030 1.484
H 1.705 -2.566 -0.376
H -3.060 0.228 -0.724
C 1.620 -0.606 -1.217

Rotational constants (GHz): 2.284, 0.522, 0.505

**CC(=O)[C@H]1C[C@H]1/C=C/C(C)(C)C, C11H18O**

30
C11H18O
H -0.210 0.099 -3.624
H -2.567 0.701 -2.993
H -0.913 -2.806 2.459
C -2.268 0.663 -1.944
C 0.115 -3.168 2.480
C 2.085 0.202 2.304
C -0.463 1.086 -0.323
H 0.130 1.204 2.257
H -1.057 1.780 0.269
C -0.609 2.478 -2.353
C 0.726 0.461 1.743
C 0.468 0.356 0.296
H 0.545 -0.780 3.577
H -2.916 1.338 -1.383
H -2.432 -0.350 -1.576
C 0.997 -0.791 2.596
H 0.431 2.792 -2.266
H -0.036 -0.929 -2.200
H 1.129 0.363 -2.505
H 0.367 -3.363 3.523
H 2.433 0.817 3.119
C -0.798 1.065 -1.792
H 1.079 -0.347 -0.255
H 2.836 -0.142 1.606
O 1.742 -2.330 0.956
H -1.228 3.196 -1.813
H -0.893 2.510 -3.406
C 1.033 -2.114 1.919
C 0.076 0.090 -2.572
H 0.201 -4.081 1.900

Rotational constants (GHz): 1.611, 0.448, 0.412

**CC(=O)[C@H]1C[C@H]1/C=C\C(C)(C)C, C11H18O**

30
C11H18O
H 0.224 2.059 -3.669
C 0.138 -2.341 2.098
H -1.062 -3.393 0.685
C 1.204 0.473 -0.791
C -0.111 2.604 -1.030
H -0.601 0.786 3.393
H -1.502 -3.693 2.359
C -1.053 0.444 -1.903
H -1.597 0.250 -0.980
H 0.795 3.191 -0.878
H -0.819 -0.517 -2.360
H -1.716 0.991 -2.576
C -0.618 -1.062 2.168
H 2.169 0.279 -1.250
H -0.777 3.166 -1.686
O 1.326 -2.404 2.338
C 0.894 1.504 -3.011
C -0.136 0.131 1.320
H 1.026 -0.038 3.180
H -0.954 0.723 0.942
C -0.656 -3.552 1.685
H 1.152 0.564 -3.501
C 0.025 0.131 2.808
H -1.693 -1.158 2.232
H -0.601 2.496 -0.064
H 1.878 -0.538 0.892
H -0.022 -4.432 1.693
C 1.048 0.000 0.452
C 0.228 1.248 -1.658
H 1.809 2.085 -2.889

Rotational constants (GHz): 1.728, 0.462, 0.437

**CC(=O)[C@H]1C[C@@H]1/C=C\C(C)(C)C, C11H18O**

30
C11H18O
H 2.912 -2.618 -2.997
C 2.764 0.354 -0.322
C -1.981 1.673 2.356
H -2.067 1.198 3.334
C 1.977 -2.095 -3.198
H 1.169 -2.725 -2.826
C -2.840 -0.374 1.227
H 1.455 -0.911 1.663
C 1.963 -0.776 -2.472
O 1.817 0.280 -3.054
H -1.437 0.649 -0.897
H 3.376 0.151 0.544
H -0.559 -0.588 2.648
H -2.940 -0.890 2.183
H 1.862 -1.934 -4.265
C 1.290 0.164 -0.191
H -2.919 2.188 2.144
H -3.781 0.136 1.016
H 0.695 0.809 -0.814
C 0.750 -0.307 1.098
C -1.687 0.635 1.266
H 2.275 -1.806 -0.555
H -1.185 2.416 2.407
H -2.673 -1.123 0.452
H -0.835 2.108 -0.092
C 2.125 -0.831 -0.997
C -1.615 1.347 -0.080
H -2.566 1.846 -0.271
C -0.443 -0.114 1.676
H 3.101 1.139 -0.982

Rotational constants (GHz): 1.721, 0.424, 0.403